## Reaction thermochemistry (computed, gas phase, 298.15 K, ±3 kJ/mol)

reaction	type	heat of reaction (kJ/mol)	ΔG (kJ/mol)
CC(=O)OC(O)C(=O)OCC(C)C ⇌ CC(=O)OC(=O)C(=O)OCC(C)C + [H][H]	loss of hydrogen from the alcohol	81	42
CC(=O)OC(O)C(=O)OCC(C)C + C ⇌ CCC + CCOC(=O)C(O)OC(C)=O	exchange of groups with methane	21	11
CC(=O)OC(O)C(=O)OCC(C)C + O ⇌ CC(=O)O + CC(C)COC(=O)C(O)O	hydrolysis of the C(=O)-O bond	7	-3
CC(=O)OC(O)C(=O)OCC(C)C + C ⇌ CC(C)C + COC(=O)C(O)OC(C)=O	exchange of groups with methane	27	18
CC(=O)OC(O)C(=O)OCC(N)=O ⇌ CC(=O)OC(=O)C(=O)OCC(N)=O + [H][H]	loss of hydrogen from the alcohol	81	43
CC(=O)OC(O)C(=O)OCC(N)=O + ClCl ⇌ CC(=O)OC(O)C(=O)OC(Cl)C(N)=O + Cl	chlorination of a saturated carbon	-97	-95
CC(=O)OC(O)C(=O)OCC(N)=O + ClCl ⇌ NC(=O)COC(=O)C(O)OC(=O)CCl + Cl	chlorination of a saturated carbon	-89	-86
CC(=O)OC(O)C(=O)OCC(N)=O + O ⇌ CC(=O)O + NC(=O)COC(=O)C(O)O	hydrolysis of the C(=O)-O bond	7	-3
CC(=O)OC(O)C(=O)OCC1CC1 ⇌ CC(=O)OC(=O)C(=O)OCC1CC1 + [H][H]	loss of hydrogen from the alcohol	80	43
CC(=O)OC(O)C(=O)OCC1CC1 + ClCl ⇌ CC(=O)OC(O)C(=O)OCC1(Cl)CC1 + Cl	chlorination of a saturated carbon	-117	-113
CC(=O)OC(O)C(=O)OCC1CC1 + ClCl ⇌ CC(=O)OC(O)C(=O)OC(Cl)C1CC1 + Cl	chlorination of a saturated carbon	-125	-122
CC(=O)OC(O)C(=O)OCC1CC1 + [H][H] ⇌ CCCCOC(=O)C(O)OC(C)=O	opening of the three-membered ring with hydrogen	-151	-118
CC(=O)OC(O)C(=O)OCC=O + O ⇌ CC(=O)OC(O)C(=O)OCC(O)O	hydration of the carbonyl group	-40	9
CC(=O)OC(O)C(=O)OCC=O + C ⇌ CC + O=CCOC(=O)C(O)OC=O	exchange of groups with methane	46	43
CC(=O)OC(O)C(=O)OCC=O + ClCl ⇌ CC(=O)OC(O)(Cl)C(=O)OCC=O + Cl	chlorination of a saturated carbon	-115	-111
CC(=O)OC(O)C(=O)OCC=O ⇌ CC(=O)OC(=O)C(=O)OCC=O + [H][H]	loss of hydrogen from the alcohol	79	41
CC(=O)OC(O)C(=O)OCCl + ClCl ⇌ CC(=O)OC(O)(Cl)C(=O)OCCl + Cl	chlorination of a saturated carbon	-113	-108
CC(=O)OC(O)C(=O)OCCl + O ⇌ CC(=O)OC(O)C(=O)OCO + Cl	exchange of chlorine for hydroxyl	-14	-10
CC(=O)OC(O)C(=O)OCCl + C ⇌ CC(=O)OCCl + CC(=O)OCO	exchange of groups with methane	2	-11
CC(=O)OC(O)C(=O)OCCl + ClCl ⇌ CC(=O)OC(O)C(=O)OC(Cl)Cl + Cl	chlorination of a saturated carbon	-103	-97
CC(=O)OC(O)C(=O)OCF + C ⇌ CC + O=COC(O)C(=O)OCF	exchange of groups with methane	49	48
CC(=O)OC(O)C(=O)OCF + O ⇌ CC(=O)OC(O)C(=O)O + OCF	hydrolysis of the C(=O)-O bond	-7	-11
CC(=O)OC(O)C(=O)OCF + ClCl ⇌ CC(=O)OC(O)(Cl)C(=O)OCF + Cl	chlorination of a saturated carbon	-110	-108
CC(=O)OC(O)C(=O)OCF ⇌ CC(=O)OC(=O)C(=O)OCF + [H][H]	loss of hydrogen from the alcohol	79	41
CC(=O)OC(O)C(=O)OCN(C)C ⇌ CC(=O)OC(=O)C(=O)OCN(C)C + [H][H]	loss of hydrogen from the alcohol	78	40
CC(=O)OC(O)C(=O)OCN(C)C + O ⇌ CC(=O)OC(O)C(=O)O + CN(C)CO	hydrolysis of the C(=O)-O bond	20	16
CC(=O)OC(O)C(=O)OCN(C)C + ClCl ⇌ CC(=O)OC(O)(Cl)C(=O)OCN(C)C + Cl	chlorination of a saturated carbon	-120	-116
CC(=O)OC(O)C(=O)OCN(C)C + C ⇌ CC(=O)OCN(C)C + CC(=O)OCO	exchange of groups with methane	6	-8
CC(=O)OC(O)C(=O)OCO + ClCl ⇌ CC(=O)OC(O)C(=O)OC(O)Cl + Cl	chlorination of a saturated carbon	-120	-117
CC(=O)OC(O)C(=O)OCO ⇌ CC(=O)OC(=O)C(=O)OCO + [H][H]	loss of hydrogen from the alcohol	81	44
CC(=O)OC(O)C(=O)OCO + C ⇌ 2 CC(=O)OCO	exchange of groups with methane	-1	-13
CC(=O)OC(O)C(=O)OCO + O ⇌ CC(=O)OC(O)C(=O)O + OCO	hydrolysis of the C(=O)-O bond	11	9
CC(=O)OC(O)C(=O)OCS ⇌ CC(=O)OC(=O)C(=O)OCS + [H][H]	loss of hydrogen from the alcohol	79	40
CC(=O)OC(O)C(=O)OCS + ClCl ⇌ CC(=O)OC(O)C(=O)OC(S)Cl + Cl	chlorination of a saturated carbon	-102	-101
CC(=O)OC(O)C(=O)OCS + ClCl ⇌ CC(=O)OC(O)(Cl)C(=O)OCS + Cl	chlorination of a saturated carbon	-112	-110
CC(=O)OC(O)C(=O)OCS + O ⇌ CC(=O)O + O=C(OCS)C(O)O	hydrolysis of the C(=O)-O bond	3	-7
CC(=O)OCOC(=O)C(O)C#N + ClCl ⇌ CC(=O)OCOC(=O)C(O)(Cl)C#N + Cl	chlorination of a saturated carbon	-108	-102
CC(=O)OCOC(=O)C(O)C#N + O ⇌ CC(=O)O + N#CC(O)C(=O)OCO	hydrolysis of the C(=O)-O bond	-7	-13
CC(=O)OCOC(=O)C(O)C#N + C ⇌ CC(=O)OCOC=O + CC(O)C#N	exchange of groups with methane	17	6
CC(=O)OCOC(=O)C(O)C#N + ClCl ⇌ N#CC(O)C(=O)OCOC(=O)CCl + Cl	chlorination of a saturated carbon	-93	-86
CC(=O)OCOC(=O)C(O)C(=O)O + CN ⇌ CNC(=O)C(O)C(=O)OCOC(C)=O + O	condensation of the acid with methylamine	-48	-46
CC(=O)OCOC(=O)C(O)C(=O)O + C ⇌ CC(=O)OCOC=O + CC(O)C(=O)O	exchange of groups with methane	20	4
CC(=O)OCOC(=O)C(O)C(=O)O + ClCl ⇌ CC(=O)OC(Cl)OC(=O)C(O)C(=O)O + Cl	chlorination of a saturated carbon	-105	-104
CC(=O)OCOC(=O)C(O)C(=O)O + O ⇌ CC(=O)O + O=C(O)C(O)C(=O)OCO	hydrolysis of the C(=O)-O bond	-1	-9
CC(=O)OCOC(=O)C(O)C(C)(C)C + C ⇌ CC + CC(=O)OCOC(=O)C(O)C(C)C	exchange of groups with methane	18	11
CC(=O)OCOC(=O)C(O)C(C)(C)C + C ⇌ CC(=O)OCOC(C)=O + CC(C)(C)CO	exchange of groups with methane	21	5
CC(=O)OCOC(=O)C(O)C(C)(C)C + O ⇌ CC(=O)OCO + CC(C)(C)C(O)C(=O)O	hydrolysis of the C(=O)-O bond	-3	-10
CC(=O)OCOC(=O)C(O)C(C)(C)C + ClCl ⇌ CC(=O)OCOC(=O)C(O)(Cl)C(C)(C)C + Cl	chlorination of a saturated carbon	-126	-121